## Computed heats of reaction (isolated molecules, 298.15 K, machine-learned potential, ±4 kJ/mol)

reaction: type | reaction enthalpy (kJ/mol)
COc1ccc(-c2cc[nH]c(=O)c2)cc1 + ClCl -> COc1ccc(-c2cc(=O)[nH]cc2Cl)cc1 + Cl: chlorination of the aromatic ring | -97.7
COc1ccc(-c2cc[nH]c(=O)c2)cc1 + ClCl -> O=c1cc(-c2ccc(OCCl)cc2)cc[nH]1 + Cl: chlorination of a saturated carbon | -124.6
COc1ccc(-c2cc[nH]c(=O)c2)cc1 + O[N+](=O)[O-] -> COc1ccc(-c2cc([N+](=O)[O-])[nH]c(=O)c2)cc1 + O: nitration of the aromatic ring with nitric acid | -116.3
COc1ccc(-c2cc[nH]c(=O)c2)cc1 + ClCl -> COc1ccc(-c2cc[nH]c(=O)c2Cl)cc1 + Cl: chlorination of the aromatic ring | -107.2